## Conformers (calculated, gas phase, atoms numbered as in the SMILES, hydrogens last, ±0.1 kcal/mol)

### C#CCC[C@H](N)C#C

conformer,shape,relative energy (kcal/mol)
1,C2-C3-C4-C5 -65°; C3-C4-C5-N6 -63°; C4-C5-N6-H15 171°,0.00
2,C2-C3-C4-C5 180°; C3-C4-C5-N6 -62°; C4-C5-N6-H15 175°,0.57
3,C2-C3-C4-C5 179°; C3-C4-C5-N6 -175°; C4-C5-N6-H15 -65°,0.66
4,C2-C3-C4-C5 -56°; C3-C4-C5-N6 -55°; C4-C5-N6-H15 82°,1.07
5,C2-C3-C4-C5 63°; C3-C4-C5-N6 -174°; C4-C5-N6-H15 -63°,1.60

### COC(=O)[C@H](C)CCCO

conformer,shape,relative energy (kcal/mol)
1,C1-O2-C3-O4 0°; O2-C3-C5-C6 -87°; C3-C5-C7-C8 -76°; C5-C7-C8-C9 64°; C7-C8-C9-O10 60°; hydrogen bond O10-H···O4 1.99 Å,0.00
2,C1-O2-C3-O4 0°; O2-C3-C5-C6 -141°; C3-C5-C7-C8 -55°; C5-C7-C8-C9 -71°; C7-C8-C9-O10 61°,2.06
3,C1-O2-C3-O4 -2°; O2-C3-C5-C6 -83°; C3-C5-C7-C8 -64°; C5-C7-C8-C9 179°; C7-C8-C9-O10 -60°,2.36
4,C1-O2-C3-O4 -2°; O2-C3-C5-C6 -90°; C3-C5-C7-C8 -60°; C5-C7-C8-C9 -57°; C7-C8-C9-O10 -54°,2.62
5,C1-O2-C3-O4 -1°; O2-C3-C5-C6 -95°; C3-C5-C7-C8 -66°; C5-C7-C8-C9 179°; C7-C8-C9-O10 178°,2.66

### ONc1ccncn1

conformer,shape,relative energy (kcal/mol)
1,H9-O1-N2-C3 -123°; O1-N2-C3-C4 28°,0.00
2,H9-O1-N2-C3 10°; O1-N2-C3-C4 168°; hydrogen bond O1-H···N8 1.93 Å,1.33
3,H9-O1-N2-C3 -63°; O1-N2-C3-C4 -24°,2.65

### CS[C@]1(Cc2cc(N(C)C)ccc2C(=O)O)C[C@H]2NCS[C@@H]2[C@@H]1N

conformer,shape,relative energy (kcal/mol)
1,C1-S2-C3-C4 -61°; S2-C3-C4-C5 -69°; C3-C4-C5-C6 82°; C6-C7-N8-C9 -14°; C12-C13-C14-O15 -5°,0.00
2,C1-S2-C3-C4 162°; S2-C3-C4-C5 170°; C3-C4-C5-C6 90°; C6-C7-N8-C9 167°; C12-C13-C14-O15 -15°,0.96
3,C1-S2-C3-C4 -81°; S2-C3-C4-C5 60°; C3-C4-C5-C6 -88°; C6-C7-N8-C9 11°; C12-C13-C14-O15 -166°,1.37
4,C1-S2-C3-C4 163°; S2-C3-C4-C5 -72°; C3-C4-C5-C6 -92°; C6-C7-N8-C9 165°; C12-C13-C14-O15 25°,1.67
5,C1-S2-C3-C4 164°; S2-C3-C4-C5 -81°; C3-C4-C5-C6 82°; C6-C7-N8-C9 166°; C12-C13-C14-O15 -177°,2.00

### CS[C@]1(Cc2cc(N(C)C)ccc2C(=O)O)C[C@@H]2NCS[C@@H]2[C@H]1N

conformer,shape,relative energy (kcal/mol)
1,C1-S2-C3-C4 -85°; S2-C3-C4-C5 -60°; C3-C4-C5-C6 -87°; C6-C7-N8-C9 -165°; C12-C13-C14-O15 24°,0.00
2,C1-S2-C3-C4 -83°; S2-C3-C4-C5 -56°; C3-C4-C5-C6 -86°; C6-C7-N8-C9 15°; C12-C13-C14-O15 -154°,0.92
3,C1-S2-C3-C4 65°; S2-C3-C4-C5 -171°; C3-C4-C5-C6 -100°; C6-C7-N8-C9 166°; C12-C13-C14-O15 16°,1.34
4,C1-S2-C3-C4 -68°; S2-C3-C4-C5 -75°; C3-C4-C5-C6 -90°; C6-C7-N8-C9 163°; C12-C13-C14-O15 -146°,2.57
5,C1-S2-C3-C4 76°; S2-C3-C4-C5 -177°; C3-C4-C5-C6 -98°; C6-C7-N8-C9 166°; C12-C13-C14-O15 -159°,2.83

### CNc1cc(CO)cc(C(N)=O)c1

conformer,shape,relative energy (kcal/mol)
1,C1-N2-C3-C4 -166°; C4-C5-C6-O7 -128°; C5-C6-O7-H21 55°; C8-C9-C10-N11 -18°; C9-C10-N11-H23 -172°,0.00
2,C1-N2-C3-C4 -18°; C4-C5-C6-O7 -137°; C5-C6-O7-H21 57°; C8-C9-C10-N11 -16°; C9-C10-N11-H23 -172°,0.17
3,C1-N2-C3-C4 -165°; C4-C5-C6-O7 59°; C5-C6-O7-H21 56°; C8-C9-C10-N11 158°; C9-C10-N11-H23 -23°,0.87
4,C1-N2-C3-C4 -166°; C4-C5-C6-O7 -155°; C5-C6-O7-H21 -172°; C8-C9-C10-N11 -19°; C9-C10-N11-H23 -172°,0.88
5,C1-N2-C3-C4 164°; C4-C5-C6-O7 -4°; C5-C6-O7-H21 179°; C8-C9-C10-N11 21°; C9-C10-N11-H23 22°,0.97